Calculated positions (Å) and forces (eV/Å, ±0.009), one bond to hydrogen stretched or pressed. Atoms in the order of the SMILES, hydrogens last

molecule                                  bond     relaxed length (Å)  length (Å)  force on H, away from its neighbour (eV/Å)  energy above the relaxed shape (eV)
C=C[C@@H](OC/C=C\[N+](=O)[O-])S(C)(=O)=O  C2–H17   1.082               1.298       -4.202                                      0.556
CC#CC[C@@H](C)OC(=O)COC                   C6–H20   1.090               1.417       -4.506                                      1.000
C#CC[C@@H](C=C)S/C=C/S                    C8–H18   1.084               0.954       6.576                                       0.376
C#CCC(=O)O/N=C\S(C)(=O)=O                 C8–H16   1.081               0.952       6.722                                       0.385
CS(=O)(=O)/C=C/C=C/Br                     C7–H15   1.083               1.190       -2.779                                      0.167
C#CCC(=N)c1ccc(C)cc1                      C3–H15   1.091               0.961       6.278                                       0.360
N#CCC(=S)c1ccc([N+](=O)[O-])cc1           C14–H20  1.079               0.951       6.694                                       0.380
O=C(O)N1C=CCC1                            O3–H9    0.963               0.886       5.139                                       0.180

C=C[C@@H](OC/C=C\[N+](=O)[O-])S(C)(=O)=O

25
positions, forces
C 0.425 -1.772 -2.525 -0.028 0.056 -0.246
C -0.077 -0.541 -2.542 -0.834 1.665 -3.252
C -0.349 0.254 -1.305 -0.098 0.171 -0.126
O 0.029 -0.433 -0.152 0.036 -0.033 -0.040
C -0.799 -0.157 0.981 -0.008 -0.009 0.003
C -0.234 -0.959 2.104 -0.009 0.007 0.019
C -0.684 -1.078 3.350 0.011 -0.002 -0.035
N -1.875 -0.404 3.821 0.009 0.018 -0.051
O -2.175 -0.584 4.993 -0.016 -0.014 0.060
O -2.501 0.294 3.032 -0.004 0.004 -0.005
S 0.527 1.848 -1.380 -0.018 0.009 -0.136
C 2.226 1.378 -1.447 0.021 0.012 0.030
O 0.299 2.520 -0.133 -0.009 0.010 0.044
O 0.161 2.476 -2.617 0.021 0.011 0.073
H 0.661 -2.267 -1.594 -0.015 0.035 0.028
H 0.600 -2.306 -3.447 0.001 -0.002 0.028
H -0.362 0.061 -3.656 0.920 -1.909 3.629
H -1.401 0.569 -1.273 0.030 -0.013 -0.006
H -1.829 -0.449 0.767 -0.008 0.002 0.000
H -0.788 0.907 1.215 -0.002 0.004 -0.002
H 0.667 -1.510 1.868 0.004 -0.002 -0.002
H -0.220 -1.671 4.119 0.008 -0.008 0.013
H 2.785 2.310 -1.394 -0.007 -0.003 0.000
H 2.446 0.749 -0.589 0.000 0.005 -0.007
H 2.420 0.864 -2.382 -0.005 -0.014 -0.017

CC#CC[C@@H](C)OC(=O)COC

26
positions, forces
C -4.884 1.154 -1.211 0.014 -0.003 -0.031
C -3.555 1.089 -0.610 0.030 -0.001 0.010
C -2.463 1.033 -0.099 -0.033 0.000 -0.026
C -1.127 0.945 0.486 -0.031 -0.038 0.023
C -0.078 0.572 -0.558 0.150 0.414 0.246
C 0.101 1.624 -1.624 0.959 3.068 1.556
O 1.201 0.447 0.105 -0.001 -0.032 -0.011
C 1.435 -0.714 0.739 -0.001 0.011 -0.026
O 0.665 -1.635 0.789 -0.023 -0.023 0.001
C 2.815 -0.674 1.371 0.032 0.018 0.003
O 3.133 -1.821 2.091 -0.008 -0.016 -0.008
C 3.428 -2.929 1.259 -0.002 0.012 0.033
H -5.191 2.188 -1.360 0.001 0.001 0.000
H -4.894 0.653 -2.178 -0.003 0.012 0.024
H -5.619 0.670 -0.571 -0.012 -0.008 0.008
H -0.849 1.901 0.934 0.023 0.001 -0.020
H -1.123 0.190 1.272 0.000 -0.005 -0.011
H -0.331 -0.394 -0.991 -0.009 -0.010 -0.095
H 0.862 1.320 -2.338 0.133 0.249 0.103
H 0.492 2.853 -1.037 -1.250 -3.903 -1.872
H -0.840 1.774 -2.150 0.042 0.261 0.113
H 3.543 -0.473 0.575 -0.018 -0.001 0.016
H 2.839 0.169 2.060 0.001 -0.006 -0.010
H 4.260 -2.693 0.589 0.010 0.001 -0.012
H 3.718 -3.743 1.916 -0.001 0.003 -0.004
H 2.558 -3.227 0.675 -0.004 -0.003 -0.009

C#CC[C@@H](C=C)S/C=C/S

20
positions, forces
C -2.235 1.697 -2.912 -0.029 -0.003 -0.015
C -1.144 1.517 -2.435 0.036 -0.003 0.014
C 0.162 1.288 -1.822 -0.042 0.008 -0.014
C 0.048 0.440 -0.550 0.001 -0.032 0.024
C -0.460 -0.936 -0.824 0.036 0.035 -0.012
C -1.470 -1.497 -0.162 -0.020 -0.036 -0.001
S 1.736 0.369 0.155 0.051 0.076 -0.030
C 1.418 -0.489 1.648 2.945 5.623 0.553
C 1.852 -0.015 2.820 0.049 0.131 -0.044
S 1.749 -0.819 4.370 -0.011 -0.025 -0.001
H -3.193 1.854 -3.341 0.013 0.002 0.005
H 0.624 2.245 -1.577 0.007 0.008 -0.001
H 0.820 0.785 -2.533 0.004 -0.005 -0.003
H -0.595 0.945 0.171 0.005 -0.003 -0.011
H 0.062 -1.485 -1.601 -0.011 0.004 0.012
H -1.996 -0.959 0.615 -0.008 0.008 0.009
H -1.801 -2.500 -0.389 0.005 0.014 0.007
H 0.976 -1.332 1.578 -3.045 -5.805 -0.525
H 2.337 0.950 2.878 0.009 0.005 0.020
H 1.170 -1.940 3.925 0.002 0.000 0.011

C#CCC(=O)O/N=C\S(C)(=O)=O

19
positions, forces
C -1.426 -1.304 -2.338 -0.009 0.038 0.016
C -1.658 -0.210 -1.890 0.003 -0.011 -0.007
C -1.941 1.123 -1.366 0.015 0.018 -0.005
C -0.700 1.851 -0.894 -0.034 -0.054 0.000
O -0.360 2.943 -1.212 0.012 0.049 -0.014
O -0.042 1.044 0.007 0.056 0.028 0.022
N 1.117 1.646 0.514 -0.155 -0.029 -0.101
C 1.653 0.909 1.401 -5.477 -2.298 -2.723
S 1.080 -0.667 2.046 -0.085 0.006 -0.073
C 1.025 -1.722 0.637 0.035 -0.004 0.007
O -0.241 -0.494 2.560 0.010 -0.007 0.003
O 2.147 -1.104 2.894 0.020 0.013 0.012
H -1.234 -2.267 -2.740 0.005 -0.023 -0.011
H -2.406 1.746 -2.126 0.002 -0.008 0.006
H -2.622 1.047 -0.517 -0.003 -0.003 0.004
H 2.451 1.234 1.805 5.638 2.287 2.857
H 0.275 -1.364 -0.060 -0.009 0.007 -0.003
H 2.016 -1.759 0.192 -0.025 -0.001 0.005
H 0.754 -2.699 1.033 0.000 -0.010 0.004

CS(=O)(=O)/C=C/C=C/Br

16
positions, forces
C 2.062 -0.727 -1.773 -0.008 0.011 -0.011
S 0.409 -1.230 -1.410 0.001 0.005 -0.006
O -0.277 -1.403 -2.656 -0.001 0.003 -0.002
O 0.472 -2.299 -0.458 0.003 -0.008 0.010
C -0.280 0.172 -0.617 0.003 -0.017 0.032
C -0.612 0.115 0.679 -0.003 0.080 -0.111
C -1.247 1.207 1.388 -0.513 2.166 -1.283
C -1.566 1.091 2.680 -0.040 0.130 -0.038
Br -2.390 2.466 3.646 0.004 -0.007 0.008
H 2.512 -1.557 -2.314 0.006 -0.010 -0.002
H 2.036 0.158 -2.402 -0.003 -0.004 0.006
H 2.591 -0.543 -0.843 0.005 0.001 0.006
H -0.464 1.029 -1.252 -0.005 0.012 -0.001
H -0.405 -0.801 1.219 -0.005 0.000 0.020
H -1.485 2.213 0.798 0.551 -2.346 1.384
H -1.375 0.201 3.261 0.006 -0.015 -0.010

C#CCC(=N)c1ccc(C)cc1

23
positions, forces
C 3.474 -2.733 -2.639 -0.007 0.018 0.015
C 2.895 -2.104 -1.790 -0.008 -0.106 -0.058
C 2.155 -1.334 -0.798 -3.032 -4.954 -1.311
C 0.757 -0.945 -1.263 -0.081 -0.101 -0.074
N 0.263 -1.269 -2.391 -0.028 0.048 0.036
C -0.055 -0.137 -0.319 -0.004 0.001 0.002
C -1.345 0.259 -0.692 -0.012 0.011 -0.011
C -2.127 1.009 0.168 -0.009 -0.005 0.013
C -1.657 1.393 1.428 0.024 -0.012 -0.030
C -2.508 2.226 2.341 -0.026 -0.016 0.033
C -0.376 0.998 1.796 -0.006 -0.006 -0.018
C 0.418 0.243 0.936 -0.025 0.006 -0.020
H 4.001 -3.284 -3.378 -0.001 -0.002 0.007
H 2.074 -1.910 0.126 -0.060 -0.099 -0.024
H 2.646 -0.537 -0.579 3.187 5.217 1.427
H 0.935 -1.818 -2.926 0.018 -0.019 -0.010
H -1.713 -0.039 -1.663 0.007 0.000 0.008
H -3.124 1.302 -0.136 0.009 -0.002 -0.002
H -3.546 1.896 2.315 0.010 0.006 -0.001
H -2.157 2.169 3.369 0.005 0.004 -0.011
H -2.490 3.274 2.039 0.004 0.013 -0.007
H 0.010 1.277 2.767 0.008 0.006 0.023
H 1.406 -0.045 1.264 0.029 -0.006 0.012

N#CCC(=S)c1ccc([N+](=O)[O-])cc1

20
positions, forces
N 0.502 -1.459 3.479 0.000 0.004 -0.007
C 1.280 -1.367 2.629 0.003 0.009 -0.007
C 2.257 -1.255 1.544 -0.032 0.034 0.010
C 1.630 -1.441 0.171 0.004 0.004 -0.012
S 2.223 -2.589 -0.816 -0.005 0.000 0.007
C 0.529 -0.530 -0.208 -0.104 0.006 -0.108
C -0.280 -0.828 -1.313 0.013 -0.023 0.007
C -1.302 0.023 -1.694 0.017 -0.015 0.000
C -1.504 1.184 -0.962 -0.036 0.028 -0.018
N -2.581 2.100 -1.369 0.013 -0.012 0.004
O -3.257 1.779 -2.334 0.000 0.004 0.007
O -2.726 3.123 -0.717 -0.008 -0.001 -0.003
C -0.732 1.512 0.137 -0.014 -0.079 -0.101
C 0.283 0.643 0.515 -3.575 -1.550 -5.163
H 3.028 -2.007 1.680 0.016 -0.006 0.006
H 2.731 -0.273 1.604 -0.008 0.004 0.002
H -0.098 -1.739 -1.864 -0.004 0.010 -0.004
H -1.937 -0.196 -2.538 0.005 0.007 0.012
H -0.926 2.423 0.679 -0.004 0.024 0.023
H 0.809 0.869 1.274 3.719 1.550 5.346

O=C(O)N1C=CCC1

15
positions, forces
O 1.670 1.040 -1.881 0.029 -0.020 -0.024
C 1.201 0.013 -1.445 -0.139 -0.017 0.143
O 1.490 -1.212 -1.951 -3.207 -0.744 3.759
N 0.338 -0.058 -0.413 0.016 0.021 -0.021
C -0.247 -1.203 0.146 0.011 -0.025 -0.009
C -1.055 -0.889 1.157 -0.007 0.004 0.003
C -1.079 0.605 1.371 -0.028 0.004 -0.007
C -0.115 1.146 0.291 -0.011 -0.020 -0.001
H 2.058 -1.054 -2.612 3.302 0.771 -3.865
H -0.007 -2.166 -0.268 -0.003 0.012 0.007
H -1.617 -1.599 1.739 0.002 0.000 0.003
H -2.084 1.010 1.247 0.019 -0.003 0.002
H -0.747 0.874 2.373 0.003 0.000 0.004
H -0.600 1.819 -0.412 0.001 0.001 0.002
H 0.743 1.664 0.714 0.014 0.014 0.003